# Reaction enthalpies from bond strengths (computed, gas phase, 298.15 K, bond dissociation enthalpies in kcal/mol, from a machine-learned potential, ±0.6 kcal/mol)

COCOC(=O)c1cccc(C(=O)O)c1 + ClCl -> Cl + COC(Cl)OC(=O)c1cccc(C(=O)O)c1
Broken: H-C in COCOC(=O)c1cccc(C(=O)O)c1 97.8, Cl-Cl in ClCl 57.8
Formed: H-Cl in Cl 103.0, C-Cl in COC(Cl)OC(=O)c1cccc(C(=O)O)c1 83.9
ΔH = 155.6 - 186.9 = -31.3 kcal/mol

COCOC(=O)c1cccc(C(C)=O)c1 + C -> COCOC + CC(=O)c1cccc(C=O)c1
Broken: O-C in COCOC(=O)c1cccc(C(C)=O)c1 97.6, C-H in C 104.7
Formed: O-C in COCOC 83.1, C-H in CC(=O)c1cccc(C=O)c1 91.2
ΔH = 202.3 - 174.3 = 28.0 kcal/mol